# Conformers of c1cncc(C[C@@H]2C[C@H]3CCCC[C@@H]3N2)c1 (computed, gas phase, atoms numbered as in the SMILES, hydrogens last, ±0.1 kcal/mol)

conformer,shape,energy above the lowest (kcal/mol)
1,C4-C5-C6-C7 -100°; C5-C6-C7-C8 54°; C8 on C9 equatorial; N15 on C14 equatorial,0.00
2,C4-C5-C6-C7 90°; C5-C6-C7-C8 177°; C8 on C9 equatorial; N15 on C14 equatorial,0.36
3,C4-C5-C6-C7 80°; C5-C6-C7-C8 53°; C8 on C9 equatorial; N15 on C14 equatorial,0.39
4,C4-C5-C6-C7 -90°; C5-C6-C7-C8 178°; C8 on C9 equatorial; N15 on C14 equatorial,0.65